## Calculated deprotonation enthalpies (gas phase, 298.15 K, ±2 kJ/mol)

### NCc1cc2ccc(Cc3ccccc3)cc2o1

ion formed: atom, deprotonation enthalpy (kJ/mol)
[NH-]Cc1cc2ccc(Cc3ccccc3)cc2o1: N, 1622

### NCc1cc2ccc(F)cc2o1

[NH-]Cc1cc2ccc(F)cc2o1: N, 1610

### NCc1cc2ccc(S)cc2o1

NCc1cc2ccc([S-])cc2o1: S, 1410
[NH-]Cc1cc2ccc(S)cc2o1: N, 1613

### NCc1cc2ccccc2o1

[NH-]Cc1cc2ccccc2o1: N, 1619

### NCc1ccc2cc(C3CC3)oc2c1

[NH-]Cc1ccc2cc(C3CC3)oc2c1: N, 1632

### NCc1ccc2cc(C=O)oc2c1

[NH-]Cc1ccc2cc(C=O)oc2c1: N, 1591

### NCc1ccc2cc(Cc3ccccc3)oc2c1

[NH-]Cc1ccc2cc(Cc3ccccc3)oc2c1: N, 1631

### Nc1cc2ccc(-c3ccccc3)cc2o1

[NH-]c1cc2ccc(-c3ccccc3)cc2o1: N, 1449